A distorted molecule: calculated positions (Å), relaxed positions (Å), forces (kJ/mol/Å, ±0.9) and work on the way back, half of force times distance (kJ/mol); atoms in the order of the SMILES, hydrogens last

C=CC(C=C)S/C=C/c1ccccc1

atom x y z x0 y0 z0 Fx Fy Fz work
C1 -1.552 2.724 -0.768 -1.552 2.724 -0.768 -1.1 -0.9 -1.4 0.0
C2 -1.381 1.957 -1.845 -1.381 1.957 -1.845 -3.2 0.7 0.5 0.0
C3 -0.046 1.520 -2.342 -0.046 1.520 -2.342 -0.4 -0.3 -0.3 0.0
C4 0.237 1.861 -3.776 0.237 1.861 -3.776 -3.8 2.9 -4.8 0.0
C5 -0.562 2.578 -4.565 -0.562 2.578 -4.565 5.2 -3.2 2.9 0.0
S6 0.102 -0.307 -2.216 0.102 -0.307 -2.216 0.8 -0.1 0.7 0.0
C7 0.092 -0.495 -0.482 0.092 -0.495 -0.482 0.4 -0.7 -5.5 0.0
C8 0.715 -1.508 0.137 0.715 -1.508 0.137 -9.7 3.1 1.9 0.0
C9 0.648 -1.785 1.575 0.648 -1.785 1.575 -12.8 20.9 -90.3 0.0
C10 1.578 -2.665 2.138 1.578 -2.665 2.138 -98.9 182.3 -408.1 0.0
C11 1.457 -2.768 3.429 1.571 -2.937 3.501 742.8 -739.6 398.3 119.2
C12 0.629 -2.336 4.327 0.629 -2.336 4.327 -354.7 273.1 177.1 0.0
C13 -0.312 -1.469 3.777 -0.312 -1.469 3.777 -78.0 46.7 33.3 0.0
C14 -0.307 -1.201 2.415 -0.307 -1.201 2.415 -4.9 6.0 5.3 0.0
H15 -2.539 3.004 -0.428 -2.539 3.004 -0.428 0.7 -0.4 -0.4 0.0
H16 -0.706 3.097 -0.206 -0.706 3.097 -0.206 1.0 0.3 0.6 0.0
H17 -2.239 1.583 -2.394 -2.239 1.583 -2.394 1.1 0.6 0.6 0.0
H18 0.742 1.937 -1.712 0.742 1.937 -1.712 1.6 0.3 0.6 0.0
H19 1.174 1.478 -4.164 1.174 1.478 -4.164 0.5 0.2 0.0 0.0
H20 -0.281 2.788 -5.586 -0.281 2.788 -5.586 -0.3 -0.3 0.3 0.0
H21 -1.501 2.981 -4.213 -1.501 2.981 -4.213 -1.4 0.9 0.9 0.0
H22 -0.505 0.227 0.063 -0.505 0.227 0.063 -1.2 0.9 0.7 0.0
H23 1.332 -2.181 -0.450 1.332 -2.181 -0.450 0.2 0.3 -0.6 0.0
H24 2.314 -3.133 1.499 2.314 -3.133 1.499 4.0 -10.2 36.5 0.0
H25 2.301 -3.616 3.917 2.301 -3.616 3.917 -206.3 229.8 -122.0 0.0
H26 0.621 -2.545 5.388 0.621 -2.545 5.388 26.8 -18.4 -21.4 0.0
H27 -1.060 -1.012 4.409 -1.060 -1.012 4.409 -10.0 5.3 -6.1 0.0
H28 -1.064 -0.549 2.000 -1.064 -0.549 2.000 1.5 -0.1 0.8 0.0

Sum of the work: 119.2 kJ/mol. Energy above the relaxed shape: 130.5 kJ/mol